Bonds broken and formed, calculated (gas phase, 298.15 K, bond dissociation enthalpies in kJ/mol, ±2 kJ/mol)

CCC1C=N1 + bromine, BrBr → bromoethane, CCBr + BrC1C=N1
Broken: C-C in CCC1C=N1 391, Br-Br in bromine, BrBr 192
Formed: C-Br in bromoethane, CCBr 296, C-Br in BrC1C=N1 308
ΔH = 583 - 604 = -21 kJ/mol

COC(=O)N1CCC(C#N)CC1 + hydrogen bromide, Br → N#CC1CCN(Br)CC1 + methyl formate, COC=O
Broken: N-C in COC(=O)N1CCC(C#N)CC1 407, Br-H in hydrogen bromide, Br 365
Formed: N-Br in N#CC1CCN(Br)CC1 200, C-H in methyl formate, COC=O 416
ΔH = 772 - 616 = 156 kJ/mol

CC(=[N+]=[N-])C1CCC1 + hydrogen bromide, Br → bromomethane, CBr + [N-]=[N+]=CC1CCC1
Broken: C-C in CC(=[N+]=[N-])C1CCC1 354, Br-H in hydrogen bromide, Br 365
Formed: C-Br in bromomethane, CBr 294, C-H in [N-]=[N+]=CC1CCC1 400
ΔH = 719 - 694 = 25 kJ/mol